Enthalpies of isomers (calculated, isolated molecules, 298.15 K):

**C19H35NO3 (±0.3 kcal/mol)**

isomer	ΔH relative to the lowest isomer listed (kcal/mol)
N[C@H]1C[C@H](CC[C@@]23CCC[C@@H]2COCC3)CC[C@H]1COCCO	0.0
N[C@H]1C[C@@H](CC[C@]23CCC[C@@H]2COCC3)CC[C@H]1COCCO	6.8

**C6H10N2O (±0.4 kcal/mol)**

isomer	ΔH relative to the lowest isomer listed (kcal/mol)
C=C(C)[C@](O)(C#N)CN	8.6
CCOc1[nH]ncc1C	10.8
N=C(CC1CC1)C(N)=O	0.0
N#CC/C=C\OCCN	18.9
CN(C)CC#CC(N)=O	29.7

**C7H15N3O2 (±0.5 kcal/mol)**

isomer	ΔH relative to the lowest isomer listed (kcal/mol)
CN(C)C1CCN([N+](=O)[O-])CC1	108.9
CC[C@H](N)C(=O)NCNC(C)=O	0.0

**C13H18 (±0.2 kcal/mol)**

isomer	ΔH relative to the lowest isomer listed (kcal/mol)
C#CC[C@H](C=C)C[C@H](C=C)C1CC1	1.0
C#CC[C@H](C=C)C[C@@H](C=C)C1CC1	0.0